# Electron affinities of radicals, calculated (gas phase, 298.15 K, ±3 kJ/mol)

radical                              anion                                 electron affinity (kJ/mol)
[CH2]C(=O)c1ccc2nc(C(=O)OC)[nH]c2c1  [CH2-]C(=O)c1ccc2nc(C(=O)OC)[nH]c2c1  219
COC(=O)C1=Nc2ccc(C(C)C)cc2[N]1       COC(=O)c1nc2ccc(C(C)C)cc2[n-]1        332
COC(=O)C1=Nc2ccc(C(C)(C)C)cc2[N]1    COC(=O)c1nc2ccc(C(C)(C)C)cc2[n-]1     334
COC(=O)C1=Nc2ccc(C(C)=O)cc2[N]1      COC(=O)c1nc2ccc(C(C)=O)cc2[n-]1       375
COC(=O)C1=Nc2ccc(C(F)(F)F)cc2[N]1    COC(=O)c1nc2ccc(C(F)(F)F)cc2[n-]1     385